Conformers, calculated (gas phase, atoms numbered as in the SMILES, hydrogens last, machine-learned potential, ±0.1 kcal/mol)

**C[S@@](=O)[C@@H]1CC[C@H]1C(N)=O**

conformer	shape	energy above the lowest (kcal/mol)
1	C1-S2-C4-C5 47°; C6-C7-C8-N9 166°; C7-C8-N9-H20 -7°; hydrogen bond N9-H···O3 1.94 Å	0.00
2	C1-S2-C4-C5 -64°; C6-C7-C8-N9 -118°; C7-C8-N9-H20 -177°	1.26
3	C1-S2-C4-C5 -172°; C6-C7-C8-N9 -48°; C7-C8-N9-H20 6°	3.50

**C[S@@](=O)[C@@H]1CC[C@@H]1Cc1ccccc1**

conformer	shape	energy above the lowest (kcal/mol)
1	C1-S2-C4-C5 -75°; C6-C7-C8-C9 69°; C7-C8-C9-C10 84°	0.00
2	C1-S2-C4-C5 -75°; C6-C7-C8-C9 -177°; C7-C8-C9-C10 -63°	0.00
3	C1-S2-C4-C5 -173°; C6-C7-C8-C9 -177°; C7-C8-C9-C10 119°	0.95
4	C1-S2-C4-C5 -149°; C6-C7-C8-C9 -162°; C7-C8-C9-C10 131°	1.79
5	C1-S2-C4-C5 -179°; C6-C7-C8-C9 73°; C7-C8-C9-C10 78°	2.00

**C[S@@](=O)[C@@H]1CC[C@H]1Cc1ccccc1**

conformer	shape	energy above the lowest (kcal/mol)
1	C1-S2-C4-C5 -66°; C6-C7-C8-C9 165°; C7-C8-C9-C10 75°	0.00
2	C1-S2-C4-C5 -65°; C6-C7-C8-C9 60°; C7-C8-C9-C10 91°	0.14
3	C1-S2-C4-C5 -67°; C6-C7-C8-C9 -67°; C7-C8-C9-C10 99°	0.39
4	C1-S2-C4-C5 -73°; C6-C7-C8-C9 53°; C7-C8-C9-C10 91°	2.00
5	C1-S2-C4-C5 63°; C6-C7-C8-C9 59°; C7-C8-C9-C10 -92°	2.14